## Bonds broken and formed, calculated (gas phase, 298.15 K, bond dissociation enthalpies in kJ/mol, ±2 kJ/mol)

COOC1CC(S)CO1 + hydrogen ([H][H]) -> hydrogen sulfide (S) + COOC1CCCO1: ΔH -52.7 kJ/mol
  broken: S-C in COOC1CC(S)CO1 304.5, H-H in hydrogen ([H][H]) 435.4
  formed: S-H in hydrogen sulfide (S) 380.5, C-H in COOC1CCCO1 412.1